Geometry, computed (gas phase, Å, at the energy minimum)

25
C9H9N5O2
H 2.191 -1.505 -3.708
H 3.130 -0.278 0.617
C -0.081 0.339 1.470
O -4.080 0.502 -0.581
H 2.854 0.531 2.940
N 1.861 0.383 2.911
N -2.406 -0.026 -2.029
C -2.916 0.274 -0.822
C 2.058 -0.154 0.560
H -3.036 -0.008 -2.807
C -1.196 0.685 2.304
C 1.298 0.211 1.672
C -2.301 0.659 1.515
H -1.409 -0.151 -2.136
O 3.533 -0.826 -1.709
H 1.342 0.925 3.578
C 1.442 -0.375 -0.666
N -1.951 0.311 0.217
N 1.660 -1.128 -2.945
C -0.577 0.104 0.176
H -3.335 0.857 1.732
H -1.188 0.915 3.355
H 0.661 -1.193 -2.936
N 0.126 -0.255 -0.896
C 2.320 -0.796 -1.813
SMILES: NC(=O)c1cc(N)c2ccn(C(N)=O)c2n1